**Computed geometry (isolated molecules, Å, at the energy minimum)**

c1cc2c(cn1)[C@@H](CC[C@@H]1C[C@H]3CCNC[C@@H]3OCS1)CCO2, C18H26N2O2S

49
C18H26N2O2S
H 0.26 -0.93 -4.14
H -2.85 -0.39 1.45
C -3.29 0.58 1.20
H -3.23 2.73 6.48
C -3.10 1.65 3.29
C 0.77 -1.87 -3.90
H 1.75 -2.21 -5.64
H 4.00 -0.05 -2.90
C 1.66 -0.77 0.49
C 2.13 -0.76 -2.10
H -1.34 -1.74 -0.20
H -0.55 2.61 1.44
C 2.66 -0.78 -0.66
N 1.98 -2.08 -4.67
H 0.10 0.40 -0.40
O -3.93 1.11 2.37
C -1.76 1.96 3.04
H -0.70 -0.39 1.90
H -4.09 0.43 0.48
C -0.47 -2.25 -0.62
O -0.14 -1.51 -1.76
H 1.63 0.19 -2.29
H 3.30 0.10 -0.54
C -1.12 1.72 1.70
C -1.05 2.53 4.10
C 1.09 -1.84 -2.41
H 3.30 -1.65 -0.54
H 1.44 -2.82 -2.09
H -4.68 1.71 4.74
H 3.75 -1.10 -5.15
C -0.14 0.54 1.75
C 2.89 -0.95 -4.51
H 2.24 -0.75 1.42
H 1.34 1.33 0.41
N -1.54 2.81 5.30
H 0.07 -2.69 -4.09
C -3.65 1.94 4.54
H 2.42 0.00 -4.79
C -2.23 1.53 0.67
H -0.01 2.79 3.94
H 0.50 0.65 2.62
C 0.72 0.43 0.50
H -1.84 1.14 -0.27
H 3.87 -1.80 -2.82
C -2.83 2.51 5.50
H -0.74 -3.28 -0.85
H -2.71 2.49 0.45
C 3.32 -0.89 -3.05
S 0.83 -2.39 0.64

Rotational constants (GHz): 0.611, 0.103, 0.099

c1cc2c(cn1)[C@@H](CC[C@@H]1C[C@H]3CCNC[C@H]3OCS1)CCO2, C18H26N2O2S

49
C18H26N2O2S
H -1.31 0.18 0.12
C 1.46 1.19 -2.64
C 2.00 -0.99 -3.84
C 1.06 -0.08 -3.35
H -3.12 0.89 1.56
N -0.73 -1.45 -4.24
H 1.16 -0.55 1.73
H -0.62 -1.39 0.39
C -2.54 0.60 2.45
H -2.61 -2.24 4.15
O 3.34 -0.83 -3.69
C 3.72 0.06 -2.64
H 2.28 -2.82 -4.93
C 0.20 -2.30 -4.70
H 3.25 1.85 -3.67
H -4.08 1.09 3.86
H -0.40 -2.05 3.08
H -2.24 0.47 5.14
H 1.38 -0.76 -0.70
C -0.95 -1.14 3.33
H -0.88 3.38 2.27
C -1.95 -1.42 4.45
H 3.33 2.03 -1.92
N -2.81 -0.28 4.77
C -1.67 -0.61 2.09
H 2.46 0.43 0.00
H -1.04 0.31 -3.24
H 1.11 2.27 -0.82
H 3.55 -0.44 -1.69
S 0.72 1.73 1.99
C -0.77 -0.42 0.86
C -0.98 2.34 1.99
H -0.19 1.20 -1.29
O -1.83 1.73 2.92
C 2.98 1.38 -2.72
H -0.17 -3.16 -5.23
H 4.79 0.19 -2.77
H 1.01 2.02 -3.19
H -4.18 -0.55 3.23
H -2.40 -1.37 1.79
C 1.41 0.23 -0.24
H -0.22 -0.40 3.67
H -1.43 -1.72 5.35
H -1.40 2.28 0.98
C 0.63 0.14 1.08
C -0.28 -0.38 -3.59
C -3.49 0.22 3.58
C 1.56 -2.11 -4.54
C 0.90 1.28 -1.21

Rotational constants (GHz): 0.486, 0.116, 0.106